Calculated positions (Å), relaxed molecules. Atoms in the order of the SMILES, hydrogens last

# COP(=O)(OC)[C@@H](C)CCC(N)=O

Positions:
C1 3.023 -1.131 0.772
O2 1.977 -0.152 0.689
P3 0.493 -0.638 0.497
O4 0.269 -1.609 -0.585
O5 0.155 -1.241 1.927
C6 -0.938 -2.159 2.057
C7 -0.398 0.918 0.351
C8 -0.301 1.746 1.633
C9 0.056 1.752 -0.857
C10 -0.079 1.076 -2.223
C11 -1.522 0.699 -2.494
N12 -1.792 -0.628 -2.428
O13 -2.368 1.542 -2.741
H14 2.955 -1.664 1.718
H15 3.959 -0.585 0.722
H16 2.950 -1.829 -0.058
H17 -1.884 -1.621 2.039
H18 -0.819 -2.648 3.018
H19 -0.913 -2.890 1.254
H20 -1.440 0.618 0.196
H21 -0.662 1.198 2.500
H22 -0.895 2.652 1.523
H23 0.731 2.039 1.822
H24 -0.549 2.660 -0.864
H25 1.093 2.053 -0.703
H26 0.212 1.788 -2.992
H27 0.568 0.204 -2.292
H28 -2.756 -0.902 -2.500
H29 -1.126 -1.247 -1.986

# C=C/C=C(\C=O)C(=C)C

Positions:
C1 1.192 -1.102 -3.074
C2 0.332 -0.408 -2.316
C3 0.415 -0.431 -0.867
C4 -0.371 0.216 0.029
C5 -1.460 1.105 -0.419
O6 -2.259 1.628 0.330
C7 -0.157 0.030 1.485
C8 -0.098 -1.203 1.998
C9 0.021 1.259 2.329
H10 1.975 -1.698 -2.623
H11 1.131 -1.090 -4.152
H12 -0.440 0.172 -2.800
H13 1.210 -1.050 -0.464
H14 -1.531 1.282 -1.502
H15 -0.254 -2.076 1.380
H16 0.087 -1.358 3.052
H17 0.229 0.985 3.361
H18 -0.873 1.878 2.298
H19 0.851 1.861 1.955

# O=C1C=CC[C@@H](CCO)C1

Positions:
O1 -1.756 1.513 -2.421
C2 -1.583 0.813 -1.441
C3 -2.666 0.566 -0.470
C4 -2.464 -0.168 0.632
C5 -1.132 -0.747 0.997
C6 0.025 -0.022 0.318
C7 1.339 -0.745 0.592
C8 2.565 -0.030 0.064
O9 2.603 1.263 0.655
C10 -0.265 0.119 -1.174
H11 -3.630 0.992 -0.708
H12 -3.296 -0.359 1.300
H13 -1.006 -0.722 2.081
H14 -1.117 -1.808 0.716
H15 0.092 0.981 0.746
H16 1.305 -1.745 0.150
H17 1.454 -0.873 1.671
H18 2.526 0.047 -1.026
H19 3.459 -0.601 0.327
H20 3.366 1.731 0.315
H21 -0.327 -0.878 -1.627
H22 0.508 0.674 -1.700

# C=CCC(=O)[C@@H](O)B(O)O

Positions:
C1 2.851 -1.577 -1.143
C2 2.377 -0.388 -0.780
C3 0.963 0.040 -1.005
C4 0.293 0.546 0.244
O5 0.870 0.634 1.315
C6 -1.153 0.980 0.150
O7 -1.680 0.795 -1.152
B8 -2.017 0.302 1.305
O9 -3.273 -0.082 0.948
O10 -1.551 0.128 2.557
H11 2.218 -2.314 -1.621
H12 3.884 -1.845 -0.971
H13 3.028 0.325 -0.292
H14 0.354 -0.767 -1.417
H15 0.895 0.846 -1.741
H16 -1.124 2.055 0.387
H17 -2.562 0.428 -1.054
H18 -3.760 -0.481 1.672
H19 -0.615 0.375 2.597

# CC(=O)NCC(=O)/C=C\C=O

Positions:
C1 -0.350 -3.330 1.994
C2 -0.760 -1.885 1.877
O3 -1.511 -1.348 2.672
N4 -0.249 -1.207 0.818
C5 -0.577 0.169 0.610
C6 0.165 0.705 -0.589
O7 0.907 -0.003 -1.240
C8 -0.098 2.138 -0.882
C9 0.449 2.868 -1.869
C10 1.436 2.413 -2.877
O11 1.872 3.198 -3.693
H12 0.004 -3.507 3.005
H13 -1.228 -3.953 1.832
H14 0.423 -3.609 1.282
H15 0.382 -1.634 0.161
H16 -1.651 0.310 0.453
H17 -0.325 0.776 1.486
H18 -0.804 2.621 -0.216
H19 0.172 3.910 -1.969
H20 1.746 1.365 -2.855

# CC(=O)O/N=C/CO

Positions:
C1 1.030 2.551 1.444
C2 0.535 1.136 1.401
O3 0.392 0.398 2.326
O4 0.271 0.807 0.092
N5 -0.172 -0.521 -0.047
C6 -0.430 -0.770 -1.265
C7 -0.914 -2.143 -1.604
O8 -1.015 -2.991 -0.493
H9 1.128 2.856 2.479
H10 1.997 2.611 0.948
H11 0.342 3.207 0.917
H12 -0.312 -0.028 -2.048
H13 -0.229 -2.573 -2.342
H14 -1.890 -2.049 -2.091
H15 -0.735 -2.493 0.283

# NC(=O)C(=O)CCF

Positions:
N1 1.887 -0.538 -1.857
C2 1.040 0.329 -1.275
O3 0.938 1.513 -1.532
C4 0.153 -0.330 -0.207
O5 0.245 -1.517 0.007
C6 -0.822 0.582 0.485
C7 -1.431 -0.051 1.709
F8 -0.470 -0.131 2.705
H9 2.523 -0.212 -2.560
H10 1.888 -1.495 -1.555
H11 -1.599 0.839 -0.239
H12 -0.325 1.520 0.730
H13 -1.776 -1.063 1.504
H14 -2.252 0.552 2.090

# C=CC[C@@H]1C=C1CO

Positions:
C1 -1.578 -0.761 2.128
C2 -1.807 -0.702 0.817
C3 -0.917 -1.298 -0.229
C4 -0.360 -0.238 -1.163
C5 1.018 -0.354 -1.753
C6 0.886 0.516 -0.799
C7 1.455 1.552 0.082
O8 2.831 1.788 -0.146
H9 -2.247 -0.297 2.839
H10 -0.716 -1.282 2.523
H11 -2.683 -0.170 0.459
H12 -1.480 -2.030 -0.815
H13 -0.089 -1.826 0.247
H14 -1.127 0.284 -1.736
H15 1.639 -0.855 -2.472
H16 0.868 2.471 -0.026
H17 1.362 1.237 1.121
H18 2.945 1.969 -1.081